## Conformers (calculated, isolated molecules, atoms numbered as in the SMILES, hydrogens last, ±0.4 kJ/mol)

### C=C(C)[C@@H](CS)OC(C)=O

conformer  shape                                                                                        ΔE (kJ/mol)
1          C1-C2-C4-C5 116°; C2-C4-C5-S6 -66°; C4-C5-S6-H19 61°; C2-C4-O7-C8 156°; C4-O7-C8-C9 -178°    0.00
2          C1-C2-C4-C5 122°; C2-C4-C5-S6 -173°; C4-C5-S6-H19 -64°; C2-C4-O7-C8 87°; C4-O7-C8-C9 -178°   1.77
3          C1-C2-C4-C5 127°; C2-C4-C5-S6 -61°; C4-C5-S6-H19 -66°; C2-C4-O7-C8 154°; C4-O7-C8-C9 -178°   2.95
4          C1-C2-C4-C5 115°; C2-C4-C5-S6 178°; C4-C5-S6-H19 57°; C2-C4-O7-C8 129°; C4-O7-C8-C9 176°     3.42
5          C1-C2-C4-C5 121°; C2-C4-C5-S6 -57°; C4-C5-S6-H19 -162°; C2-C4-O7-C8 155°; C4-O7-C8-C9 -179°  5.38

### C#C[C@@H]1CCC=C1c1ccc(N)cc1

conformer  shape                                    ΔE (kJ/mol)
1          C6-C7-C8-C9 -169°; C10-C11-N12-H24 26°   0.00
2          C6-C7-C8-C9 -28°; C10-C11-N12-H24 -156°  1.19
3          C6-C7-C8-C9 152°; C10-C11-N12-H24 -156°  1.37

### N#CC(=O)CC(=O)c1ccccc1

conformer  shape                                                  ΔE (kJ/mol)
1          C2-C3-C5-C6 70°; C3-C5-C6-O7 5°; C5-C6-C8-C9 178°      0.00
2          C2-C3-C5-C6 -61°; C3-C5-C6-O7 108°; C5-C6-C8-C9 -2°    2.62
3          C2-C3-C5-C6 65°; C3-C5-C6-O7 -105°; C5-C6-C8-C9 -180°  2.64
4          C2-C3-C5-C6 -177°; C3-C5-C6-O7 -105°; C5-C6-C8-C9 -1°  4.03

### C=CO[C@@H](/C=C\c1ccc(F)cc1)P(C)C

conformer  shape                                                                                         ΔE (kJ/mol)
1          C1-C2-O3-C4 0°; C2-O3-C4-C5 78°; O3-C4-C5-C6 -131°; C5-C6-C7-C8 144°; O3-C4-P14-C15 -69°      0.00
2          C1-C2-O3-C4 -4°; C2-O3-C4-C5 74°; O3-C4-C5-C6 -154°; C5-C6-C7-C8 -139°; O3-C4-P14-C15 -73°    2.13
3          C1-C2-O3-C4 3°; C2-O3-C4-C5 153°; O3-C4-C5-C6 -135°; C5-C6-C7-C8 51°; O3-C4-P14-C15 179°      2.32
4          C1-C2-O3-C4 -4°; C2-O3-C4-C5 78°; O3-C4-C5-C6 5°; C5-C6-C7-C8 49°; O3-C4-P14-C15 51°          2.60
5          C1-C2-O3-C4 -179°; C2-O3-C4-C5 164°; O3-C4-C5-C6 -136°; C5-C6-C7-C8 52°; O3-C4-P14-C15 -178°  6.02

### C#CCOc1cccc(C(C)C)c1

conformer  shape                                                     ΔE (kJ/mol)
1          C2-C3-O4-C5 -74°; C3-O4-C5-C6 -174°; C8-C9-C10-C11 -114°  0.00
2          C2-C3-O4-C5 75°; C3-O4-C5-C6 -5°; C8-C9-C10-C11 64°       1.24
3          C2-C3-O4-C5 -74°; C3-O4-C5-C6 4°; C8-C9-C10-C11 -119°     1.31
4          C2-C3-O4-C5 76°; C3-O4-C5-C6 173°; C8-C9-C10-C11 60°      1.65
5          C2-C3-O4-C5 -180°; C3-O4-C5-C6 0°; C8-C9-C10-C11 62°      3.45

### C#C[C@@]1(Cl)NCSC[C@@]1(N)C(=O)NC(F)(F)F

conformer  shape                                                                                                                                                                                            ΔE (kJ/mol)
1          C8-C9-N10-H24 79°; C8-C9-C11-O12 -84°; C9-C11-N13-C14 -175°; C11-N13-C14-F15 178°; C2 on C3 equatorial; Cl4 on C3 axial; N10 on C9 equatorial; C11 on C9 axial; hydrogen bond N13-H···N5 2.01 Å  0.00
2          C8-C9-N10-H24 -168°; C8-C9-C11-O12 97°; C9-C11-N13-C14 -179°; C11-N13-C14-F15 60°; C2 on C3 equatorial; Cl4 on C3 axial; N10 on C9 equatorial; C11 on C9 axial; hydrogen bond N5-H···O12 2.17 Å  0.78
3          C8-C9-N10-H24 156°; C8-C9-C11-O12 -138°; C9-C11-N13-C14 176°; C11-N13-C14-F15 -178°; C2 on C3 equatorial; Cl4 on C3 axial; N10 on C9 equatorial; C11 on C9 axial                                 3.14
4          C8-C9-N10-H24 -37°; C8-C9-C11-O12 66°; C9-C11-N13-C14 172°; C11-N13-C14-F15 -178°; C2 on C3 axial; Cl4 on C3 equatorial; N10 on C9 axial; C11 on C9 equatorial                                   6.03
5          C8-C9-N10-H24 -83°; C8-C9-C11-O12 38°; C9-C11-N13-C14 -173°; C11-N13-C14-F15 57°; C2 on C3 axial; Cl4 on C3 equatorial; N10 on C9 axial; C11 on C9 equatorial; hydrogen bond N10-H···N5 2.27 Å   12.12